## Conformers (computed, gas phase, atoms numbered as in the SMILES, hydrogens last, ±0.1 kcal/mol)

### C[P@](CC(C)(C)C)c1ccccc1OCc1cc[nH]c1

{"conformer": "1", "shape": "C1-P2-C3-C4 95°; P2-C3-C4-C5 -177°; C1-P2-C8-C9 -5°; C12-C13-O14-C15 -10°; C13-O14-C15-C16 -168°", "delta_e_kcal_per_mol": 0.00}
{"conformer": "2", "shape": "C1-P2-C3-C4 173°; P2-C3-C4-C5 -175°; C1-P2-C8-C9 -127°; C12-C13-O14-C15 -24°; C13-O14-C15-C16 -73°", "delta_e_kcal_per_mol": 0.18}
{"conformer": "3", "shape": "C1-P2-C3-C4 103°; P2-C3-C4-C5 65°; C1-P2-C8-C9 -122°; C12-C13-O14-C15 -10°; C13-O14-C15-C16 -171°", "delta_e_kcal_per_mol": 0.53}
{"conformer": "4", "shape": "C1-P2-C3-C4 170°; P2-C3-C4-C5 178°; C1-P2-C8-C9 -128°; C12-C13-O14-C15 2°; C13-O14-C15-C16 -74°", "delta_e_kcal_per_mol": 0.61}
{"conformer": "5", "shape": "C1-P2-C3-C4 107°; P2-C3-C4-C5 -176°; C1-P2-C8-C9 -122°; C12-C13-O14-C15 -23°; C13-O14-C15-C16 -70°", "delta_e_kcal_per_mol": 1.13}

### C=CC[C@@]1(OC)C[C@](C(=O)[C@]23CN[C@]2(NN)CCCO3)([N+](=O)[O-])C1

{"conformer": "1", "shape": "C1-C2-C3-C4 -120°; C2-C3-C4-O5 -65°; C3-C4-O5-C6 -175°; C7-C8-C9-O10 85°; C8-C9-C11-C12 -112°; hydrogen bond N16-H···N13 2.23 Å", "delta_e_kcal_per_mol": 0.00}
{"conformer": "2", "shape": "C1-C2-C3-C4 -129°; C2-C3-C4-O5 55°; C3-C4-O5-C6 61°; C7-C8-C9-O10 -11°; C8-C9-C11-C12 -102°; hydrogen bond N16-H···N13 2.24 Å", "delta_e_kcal_per_mol": 1.16}
{"conformer": "3", "shape": "C1-C2-C3-C4 -117°; C2-C3-C4-O5 -58°; C3-C4-O5-C6 -61°; C7-C8-C9-O10 -148°; C8-C9-C11-C12 -96°; hydrogen bond N16-H···N13 2.24 Å", "delta_e_kcal_per_mol": 1.23}
{"conformer": "4", "shape": "C1-C2-C3-C4 -119°; C2-C3-C4-O5 -179°; C3-C4-O5-C6 -63°; C7-C8-C9-O10 73°; C8-C9-C11-C12 -110°", "delta_e_kcal_per_mol": 3.75}
{"conformer": "5", "shape": "C1-C2-C3-C4 -119°; C2-C3-C4-O5 168°; C3-C4-O5-C6 63°; C7-C8-C9-O10 68°; C8-C9-C11-C12 -105°", "delta_e_kcal_per_mol": 6.46}

### C=CC[C@@]1(OC)C[C@@](C(=O)[C@]23CN[C@]2(NN)CCCO3)([N+](=O)[O-])C1

{"conformer": "1", "shape": "C1-C2-C3-C4 -118°; C2-C3-C4-O5 -66°; C3-C4-O5-C6 169°; C7-C8-C9-O10 -28°; C8-C9-C11-C12 -110°; hydrogen bond N16-H···N13 2.24 Å", "delta_e_kcal_per_mol": 0.00}
{"conformer": "2", "shape": "C1-C2-C3-C4 6°; C2-C3-C4-O5 -58°; C3-C4-O5-C6 -56°; C7-C8-C9-O10 -122°; C8-C9-C11-C12 -101°; hydrogen bond N16-H···N13 2.24 Å", "delta_e_kcal_per_mol": 0.03}
{"conformer": "3", "shape": "C1-C2-C3-C4 -114°; C2-C3-C4-O5 -57°; C3-C4-O5-C6 -64°; C7-C8-C9-O10 101°; C8-C9-C11-C12 -98°", "delta_e_kcal_per_mol": 2.37}
{"conformer": "4", "shape": "C1-C2-C3-C4 -105°; C2-C3-C4-O5 -83°; C3-C4-O5-C6 67°; C7-C8-C9-O10 -6°; C8-C9-C11-C12 -113°; hydrogen bond N16-H···N13 2.22 Å", "delta_e_kcal_per_mol": 2.51}
{"conformer": "5", "shape": "C1-C2-C3-C4 -110°; C2-C3-C4-O5 179°; C3-C4-O5-C6 175°; C7-C8-C9-O10 -115°; C8-C9-C11-C12 -104°; hydrogen bond N16-H···N13 2.24 Å", "delta_e_kcal_per_mol": 3.02}

### O=C(Cc1ccncc1)NCC1CC1

{"conformer": "1", "shape": "O1-C2-C3-C4 -175°; C2-C3-C4-C5 -84°; O1-C2-N10-C11 -3°; C2-N10-C11-C12 -92°; N10-C11-C12-C13 80°", "delta_e_kcal_per_mol": 0.00}
{"conformer": "2", "shape": "O1-C2-C3-C4 179°; C2-C3-C4-C5 -83°; O1-C2-N10-C11 -6°; C2-N10-C11-C12 -81°; N10-C11-C12-C13 -153°", "delta_e_kcal_per_mol": 0.16}
{"conformer": "3", "shape": "O1-C2-C3-C4 -168°; C2-C3-C4-C5 -89°; O1-C2-N10-C11 5°; C2-N10-C11-C12 111°; N10-C11-C12-C13 80°", "delta_e_kcal_per_mol": 0.22}
{"conformer": "4", "shape": "O1-C2-C3-C4 -104°; C2-C3-C4-C5 48°; O1-C2-N10-C11 11°; C2-N10-C11-C12 88°; N10-C11-C12-C13 -151°", "delta_e_kcal_per_mol": 0.50}
{"conformer": "5", "shape": "O1-C2-C3-C4 -119°; C2-C3-C4-C5 -116°; O1-C2-N10-C11 7°; C2-N10-C11-C12 -166°; N10-C11-C12-C13 -150°", "delta_e_kcal_per_mol": 0.87}

### C[Si@](CN)(CNN)[C@]12CNCO[C@H]1CC[C@H](NN)CC[C@@H]2F

{"conformer": "1", "shape": "C1-Si2-C3-N4 -59°; Si2-C3-N4-H28 179°; C1-Si2-C5-N6 168°; Si2-C5-N6-N7 -177°; C5-N6-N7-H33 -164°; Si2 on C8 axial; C21 on C8 equatorial; C14 on C13 axial", "delta_e_kcal_per_mol": 0.00}
{"conformer": "2", "shape": "C1-Si2-C3-N4 -75°; Si2-C3-N4-H28 59°; C1-Si2-C5-N6 163°; Si2-C5-N6-N7 -177°; C5-N6-N7-H33 -171°; Si2 on C8 axial; C21 on C8 equatorial; C14 on C13 axial", "delta_e_kcal_per_mol": 2.79}
{"conformer": "3", "shape": "C1-Si2-C3-N4 49°; Si2-C3-N4-H28 -175°; C1-Si2-C5-N6 -29°; Si2-C5-N6-N7 73°; C5-N6-N7-H33 83°; Si2 on C8 axial; C21 on C8 equatorial; C14 on C13 axial; hydrogen bond N10-H···N4 2.02 Å", "delta_e_kcal_per_mol": 4.76}
{"conformer": "4", "shape": "C1-Si2-C3-N4 -61°; Si2-C3-N4-H28 173°; C1-Si2-C5-N6 131°; Si2-C5-N6-N7 78°; C5-N6-N7-H33 95°; Si2 on C8 axial; C21 on C8 equatorial; C14 on C13 axial", "delta_e_kcal_per_mol": 5.17}
{"conformer": "5", "shape": "C1-Si2-C3-N4 -172°; Si2-C3-N4-H28 171°; C1-Si2-C5-N6 67°; Si2-C5-N6-N7 81°; C5-N6-N7-H33 -23°; Si2 on C8 axial; C21 on C8 equatorial; C14 on C13 axial; hydrogen bond N4-H···O12 2.07 Å; hydrogen bond N7-H···N4 2.16 Å", "delta_e_kcal_per_mol": 6.80}

### C[Si@](CN)(CNN)[C@]12CNCO[C@@H]1CC[C@H](NN)CC[C@@H]2F

{"conformer": "1", "shape": "C1-Si2-C3-N4 -58°; Si2-C3-N4-H28 -65°; C1-Si2-C5-N6 165°; Si2-C5-N6-N7 -178°; C5-N6-N7-H33 -97°; Si2 on C8 axial; C21 on C8 equatorial; C14 on C13 equatorial", "delta_e_kcal_per_mol": 0.00}
{"conformer": "2", "shape": "C1-Si2-C3-N4 -170°; Si2-C3-N4-H28 170°; C1-Si2-C5-N6 170°; Si2-C5-N6-N7 -171°; C5-N6-N7-H33 -164°; Si2 on C8 axial; C21 on C8 equatorial; C14 on C13 equatorial; hydrogen bond N4-H···O12 2.25 Å; hydrogen bond N6-H···N4 2.25 Å", "delta_e_kcal_per_mol": 1.46}
{"conformer": "3", "shape": "C1-Si2-C3-N4 -65°; Si2-C3-N4-H28 180°; C1-Si2-C5-N6 148°; Si2-C5-N6-N7 -179°; C5-N6-N7-H33 -166°; Si2 on C8 axial; C21 on C8 equatorial; C14 on C13 equatorial", "delta_e_kcal_per_mol": 1.51}
{"conformer": "4", "shape": "C1-Si2-C3-N4 46°; Si2-C3-N4-H28 176°; C1-Si2-C5-N6 153°; Si2-C5-N6-N7 175°; C5-N6-N7-H33 33°; Si2 on C8 axial; C21 on C8 equatorial; C14 on C13 equatorial", "delta_e_kcal_per_mol": 2.38}
{"conformer": "5", "shape": "C1-Si2-C3-N4 -59°; Si2-C3-N4-H28 170°; C1-Si2-C5-N6 -61°; Si2-C5-N6-N7 175°; C5-N6-N7-H33 84°; Si2 on C8 axial; C21 on C8 equatorial; C14 on C13 equatorial", "delta_e_kcal_per_mol": 4.80}